## Conformers (calculated, gas phase, atoms numbered as in the SMILES, hydrogens last, ±0.1 kcal/mol)

### CC(=O)Oc1c[nH]c(C(F)(F)F)n1

conformer: shape | ΔE (kcal/mol)
1: C1-C2-O4-C5 180°; C2-O4-C5-C6 0°; N7-C8-C9-F10 1° | 0.00
2: C1-C2-O4-C5 -173°; C2-O4-C5-C6 -98°; N7-C8-C9-F10 -116° | 1.84
3: C1-C2-O4-C5 7°; C2-O4-C5-C6 -122°; N7-C8-C9-F10 -6° | 4.74

### CC(=O)Oc1c[nH]c(C)n1

1: C1-C2-O4-C5 180°; C2-O4-C5-C6 2° | 0.00
2: C1-C2-O4-C5 -173°; C2-O4-C5-C6 -101° | 1.67
3: C1-C2-O4-C5 6°; C2-O4-C5-C6 -119° | 4.00